Bonds broken and formed, computed (isolated molecules, 298.15 K, bond dissociation enthalpies in kcal/mol, from a machine-learned potential, ±0.5 kcal/mol)

COC(=O)CNCC=O + [H][H] → CC=O + COC(=O)CN; broken C-N in COC(=O)CNCC=O 75.7, H-H in [H][H] 104.1; formed C-H in CC=O 95.3, N-H in COC(=O)CN 100.6; ΔH 179.8 - 195.9 = -16.1 kcal/mol

COC(=O)CNCCO + C → COC(C)=O + CNCCO; broken C-C in COC(=O)CNCCO 86.8, C-H in C 104.7; formed C-C in COC(C)=O 94.5, C-H in CNCCO 92.7; ΔH 191.5 - 187.2 = 4.3 kcal/mol

COC(=O)CNCF + CCl → CNCF + COC(=O)CCl; broken N-C in COC(=O)CNCF 81.2, C-Cl in CCl 83.6; formed N-C in CNCF 84.9, C-Cl in COC(=O)CCl 76.2; ΔH 164.8 - 161.1 = 3.7 kcal/mol